Calculated reaction enthalpies from bond strengths (isolated molecules, 298.15 K, bond dissociation enthalpies in kJ/mol, machine-learned potential, ±2 kJ/mol):

CC#CCC(=O)NC + F → CNF + CC#CCC=O
Broken: N-C in CC#CCC(=O)NC 415.5, F-H in F 570.3
Formed: N-F in CNF 295.8, C-H in CC#CCC=O 376.6
ΔH = 985.8 - 672.4 = 313.4 kJ/mol

NC(O)C(=O)NC[N+](=O)[O-] + ClCl → NC(O)C(=O)NC(Cl)[N+](=O)[O-] + Cl
Broken: C-H in NC(O)C(=O)NC[N+](=O)[O-] 374.3, Cl-Cl in ClCl 242.0
Formed: C-Cl in NC(O)C(=O)NC(Cl)[N+](=O)[O-] 281.3, H-Cl in Cl 431.1
ΔH = 616.3 - 712.4 = -96.1 kJ/mol

FC(F)(F)C1CN(Cl)CCO1 + N → NC(F)(F)F + ClN1CCOCC1
Broken: C-C in FC(F)(F)C1CN(Cl)CCO1 393.1, N-H in N 448.6
Formed: C-N in NC(F)(F)F 436.3, C-H in ClN1CCOCC1 407.0
ΔH = 841.7 - 843.3 = -1.6 kJ/mol